Computed conformers (gas phase, atoms numbered as in the SMILES, hydrogens last, machine-learned potential, ±0.4 kJ/mol)

CC(C)(C)BCCN

conformer: shape | energy above the lowest (kJ/mol)
1: C1-C2-B5-C6 4°; C2-B5-C6-C7 -178°; B5-C6-C7-N8 62°; C6-C7-N8-H23 -67° | 0.0
2: C1-C2-B5-C6 -1°; C2-B5-C6-C7 179°; B5-C6-C7-N8 -176°; C6-C7-N8-H23 -61° | 0.7
3: C1-C2-B5-C6 -4°; C2-B5-C6-C7 177°; B5-C6-C7-N8 -62°; C6-C7-N8-H23 -59° | 1.6
4: C1-C2-B5-C6 -10°; C2-B5-C6-C7 -88°; B5-C6-C7-N8 -179°; C6-C7-N8-H23 59° | 5.9

O=C(/C=C/CO)OCC(F)F

1: O1-C2-C3-C4 0°; C3-C4-C5-O6 1°; C4-C5-O6-H16 -180°; O1-C2-O7-C8 2°; C2-O7-C8-C9 -79° | 0.0
2: O1-C2-C3-C4 -180°; C3-C4-C5-O6 4°; C4-C5-O6-H16 68°; O1-C2-O7-C8 2°; C2-O7-C8-C9 -79° | 2.2
3: O1-C2-C3-C4 179°; C3-C4-C5-O6 -3°; C4-C5-O6-H16 -68°; O1-C2-O7-C8 2°; C2-O7-C8-C9 -80° | 2.3
4: O1-C2-C3-C4 180°; C3-C4-C5-O6 1°; C4-C5-O6-H16 -180°; O1-C2-O7-C8 2°; C2-O7-C8-C9 -80° | 2.5
5: O1-C2-C3-C4 1°; C3-C4-C5-O6 -124°; C4-C5-O6-H16 62°; O1-C2-O7-C8 2°; C2-O7-C8-C9 -79° | 3.1